Computed conformers (gas phase, atoms numbered as in the SMILES, hydrogens last, from a machine-learned potential, ±0.4 kJ/mol)

**C#C[C@H]1CC[C@H](OC)CC1**

conformer: shape | ΔE (kJ/mol)
1: C5-C6-O7-C8 74°; C2 on C3 equatorial; O7 on C6 equatorial | 0.0
2: C5-C6-O7-C8 -63°; C2 on C3 equatorial; O7 on C6 equatorial | 9.0
3: C5-C6-O7-C8 67° | 21.7
4: C5-C6-O7-C8 80° | 22.7
5: C5-C6-O7-C8 173° | 23.1

**C#C[C@H]1CC[C@H](S(C)(=O)=O)CC1**

1: C5-C6-S7-C8 63°; C2 on C3 equatorial; S7 on C6 equatorial | 0.0
2: C5-C6-S7-C8 -64°; C2 on C3 equatorial; S7 on C6 equatorial | 1.4
3: C5-C6-S7-C8 178° | 21.5
4: C5-C6-S7-C8 59° | 21.6
5: C5-C6-S7-C8 169° | 21.9